## Conformers (computed, gas phase, atoms numbered as in the SMILES, hydrogens last, machine-learned potential, ±0.4 kJ/mol)

### O=C[C@H](O)[C@@H](O)CCCO

| conformer | shape | energy above the lowest (kJ/mol) |
| --- | --- | --- |
| 1 | O1-C2-C3-O4 -5°; C2-C3-O4-H13 6°; C2-C3-C5-O6 59°; C3-C5-O6-H15 77°; C3-C5-C7-C8 -54°; hydrogen bond O4-H···O1 1.96 Å; hydrogen bond O6-H···O10 1.79 Å; hydrogen bond O10-H···O4 1.95 Å | 0.0 |
| 2 | O1-C2-C3-O4 -1°; C2-C3-O4-H13 3°; C2-C3-C5-O6 -65°; C3-C5-O6-H15 -175°; C3-C5-C7-C8 164°; hydrogen bond O4-H···O1 2.03 Å; hydrogen bond O6-H···O10 1.82 Å | 6.8 |
| 3 | O1-C2-C3-O4 5°; C2-C3-O4-H13 -5°; C2-C3-C5-O6 175°; C3-C5-O6-H15 -50°; C3-C5-C7-C8 -46°; hydrogen bond O4-H···O1 2.04 Å; hydrogen bond O6-H···O4 2.21 Å; hydrogen bond O10-H···O6 1.89 Å | 9.5 |
| 4 | O1-C2-C3-O4 -2°; C2-C3-O4-H13 4°; C2-C3-C5-O6 -69°; C3-C5-O6-H15 146°; C3-C5-C7-C8 157°; hydrogen bond O4-H···O1 2.03 Å; hydrogen bond O6-H···O10 1.91 Å | 11.0 |
| 5 | O1-C2-C3-O4 -164°; C2-C3-O4-H13 -160°; C2-C3-C5-O6 168°; C3-C5-O6-H15 -159°; C3-C5-C7-C8 -168°; hydrogen bond O4-H···O6 2.07 Å; hydrogen bond O6-H···O10 1.97 Å | 14.3 |

### NCC(=C=O)Oc1ccccc1

| conformer | shape | energy above the lowest (kJ/mol) |
| --- | --- | --- |
| 1 | H13-N1-C2-C3 57°; N1-C2-C3-C4 -115°; C2-C3-O6-C7 80°; C3-O6-C7-C8 -167° | 0.0 |
| 2 | H13-N1-C2-C3 -57°; N1-C2-C3-C4 123°; C2-C3-O6-C7 98°; C3-O6-C7-C8 14° | 2.5 |
| 3 | H13-N1-C2-C3 53°; N1-C2-C3-C4 107°; C2-C3-O6-C7 -81°; C3-O6-C7-C8 -14° | 6.6 |

### CC(=O)C[C@H](C)[C@@H]1CC[C@H](B(O)O)CC1

| conformer | shape | energy above the lowest (kJ/mol) |
| --- | --- | --- |
| 1 | C1-C2-C4-C5 165°; C2-C4-C5-C6 -72°; C4-C5-C7-C8 -70°; C9-C10-B11-O12 -88°; C10-B11-O12-H31 177°; C5 on C7 axial; B11 on C10 equatorial | 0.0 |
| 2 | C1-C2-C4-C5 -126°; C2-C4-C5-C6 -172°; C4-C5-C7-C8 -166°; C9-C10-B11-O12 -154°; C10-B11-O12-H31 -176°; C5 on C7 equatorial; B11 on C10 axial | 5.5 |
| 3 | C1-C2-C4-C5 -67°; C2-C4-C5-C6 78°; C4-C5-C7-C8 -55°; C9-C10-B11-O12 -73°; C10-B11-O12-H31 178°; C5 on C7 axial; B11 on C10 equatorial | 18.5 |
| 4 | C1-C2-C4-C5 -61°; C2-C4-C5-C6 -57°; C4-C5-C7-C8 -158°; C9-C10-B11-O12 180°; C10-B11-O12-H31 0°; C5 on C7 axial; B11 on C10 equatorial | 24.5 |

### C#Cc1cc(N(NC(N)=O)C(F)F)nnc1C(N)=O

| conformer | shape | energy above the lowest (kJ/mol) |
| --- | --- | --- |
| 1 | C4-C5-N6-N7 -20°; C5-N6-N7-C8 120°; N6-N7-C8-N9 -21°; N7-C8-N9-H23 26°; C5-N6-C11-F12 90° | 0.0 |
| 2 | C4-C5-N6-N7 171°; C5-N6-N7-C8 86°; N6-N7-C8-N9 24°; N7-C8-N9-H23 -172°; C5-N6-C11-F12 -70° | 9.1 |
| 3 | C4-C5-N6-N7 -4°; C5-N6-N7-C8 -82°; N6-N7-C8-N9 -163°; N7-C8-N9-H23 174°; C5-N6-C11-F12 -132° | 12.8 |
| 4 | C4-C5-N6-N7 15°; C5-N6-N7-C8 -101°; N6-N7-C8-N9 -162°; N7-C8-N9-H23 174°; C5-N6-C11-F12 -104° | 13.0 |

### O=CCC(=O)OC(=O)CB(O)O

| conformer | shape | energy above the lowest (kJ/mol) |
| --- | --- | --- |
| 1 | O1-C2-C3-C4 -144°; C2-C3-C4-O5 -20°; C3-C4-O6-C7 153°; C4-O6-C7-O8 -32°; O6-C7-C9-B10 162°; hydrogen bond O12-H···O8 1.96 Å | 0.0 |
| 2 | O1-C2-C3-C4 -162°; C2-C3-C4-O5 -73°; C3-C4-O6-C7 -55°; C4-O6-C7-O8 -6°; O6-C7-C9-B10 61° | 2.9 |
| 3 | O1-C2-C3-C4 24°; C2-C3-C4-O5 -96°; C3-C4-O6-C7 -17°; C4-O6-C7-O8 -17°; O6-C7-C9-B10 -82° | 10.6 |
| 4 | O1-C2-C3-C4 -141°; C2-C3-C4-O5 -56°; C3-C4-O6-C7 179°; C4-O6-C7-O8 -57°; O6-C7-C9-B10 -72° | 14.2 |

### C#CCCC(=O)C[C@H](O)Br

| conformer | shape | energy above the lowest (kJ/mol) |
| --- | --- | --- |
| 1 | C2-C3-C4-C5 -180°; C3-C4-C5-O6 -3°; C4-C5-C7-C8 135°; C5-C7-C8-O9 59°; C7-C8-O9-H19 -41°; hydrogen bond O9-H···O6 1.91 Å | 0.0 |
| 2 | C2-C3-C4-C5 -72°; C3-C4-C5-O6 -13°; C4-C5-C7-C8 137°; C5-C7-C8-O9 59°; C7-C8-O9-H19 -41°; hydrogen bond O9-H···O6 1.90 Å | 1.7 |
| 3 | C2-C3-C4-C5 55°; C3-C4-C5-O6 -132°; C4-C5-C7-C8 147°; C5-C7-C8-O9 56°; C7-C8-O9-H19 -43°; hydrogen bond O9-H···O6 1.89 Å | 5.8 |
| 4 | C2-C3-C4-C5 -62°; C3-C4-C5-O6 -81°; C4-C5-C7-C8 135°; C5-C7-C8-O9 60°; C7-C8-O9-H19 -40°; hydrogen bond O9-H···O6 1.90 Å | 7.0 |
| 5 | C2-C3-C4-C5 67°; C3-C4-C5-O6 79°; C4-C5-C7-C8 167°; C5-C7-C8-O9 52°; C7-C8-O9-H19 -50°; hydrogen bond O9-H···O6 1.93 Å | 7.3 |